## Bonds broken and formed (calculated, gas phase, 298.15 K, bond dissociation enthalpies in kJ/mol, from a machine-learned potential, ±2 kJ/mol)

NCCCC(Cl)c1ccccc1 + Cl -> NCCCl + CC(Cl)c1ccccc1
Broken: C-C in NCCCC(Cl)c1ccccc1 376.3, Cl-H in Cl 431.1
Formed: C-Cl in NCCCl 359.6, C-H in CC(Cl)c1ccccc1 425.5
ΔH = 807.4 - 785.1 = 22.3 kJ/mol